Vibrations, calculated (isolated molecules, harmonic)

S[C@@H]1CC[C@@H]2CCS[C@@H]21, C7H12S2

Harmonic vibrations (cm^-1): 79, 153, 183, 218, 260, 292, 362, 389, 471, 514, 560, 655, 706, 739, 778, 804, 876, 891, 914, 950, 961, 971, 996, 1027, 1061, 1069, 1102, 1145, 1175, 1198, 1211, 1235, 1271, 1281, 1293, 1306, 1326, 1334, 1344, 1352, 1370, 1486, 1492, 1495, 1510, 2687, 3030, 3043, 3050, 3053, 3057, 3070, 3093, 3098, 3104, 3122, 3126
Zero-point energy: 112.0 kcal/mol
Entropy at 298.15 K (vibrations below 60 cm^-1 counted as 60): 384.1 J/(mol K)
Rotational constants (GHz): 1.966, 1.012, 0.782

S[C@@H]1CC[C@@H]2CCS[C@H]21, C7H12S2

Harmonic vibrations (cm^-1): 75, 100, 154, 193, 241, 249, 337, 403, 441, 464, 498, 597, 686, 730, 835, 840, 858, 878, 912, 949, 971, 980, 1011, 1060, 1094, 1106, 1123, 1160, 1165, 1198, 1232, 1242, 1280, 1284, 1293, 1302, 1324, 1332, 1355, 1361, 1411, 1490, 1492, 1506, 1512, 2695, 3000, 3027, 3044, 3052, 3064, 3072, 3074, 3099, 3104, 3122, 3131
Zero-point energy: 111.8 kcal/mol
Entropy at 298.15 K (vibrations below 60 cm^-1 counted as 60): 394.9 J/(mol K)
Rotational constants (GHz): 1.862, 0.940, 0.658

S[C@@H]1CC[C@H]2CCS[C@@H]21, C7H12S2

Harmonic vibrations (cm^-1): 82, 97, 164, 200, 207, 286, 355, 363, 453, 477, 586, 641, 685, 696, 786, 843, 853, 885, 911, 937, 963, 974, 1018, 1037, 1074, 1101, 1141, 1153, 1161, 1200, 1228, 1261, 1271, 1282, 1297, 1302, 1325, 1331, 1332, 1372, 1416, 1490, 1492, 1505, 1512, 2694, 3004, 3029, 3042, 3050, 3064, 3070, 3096, 3098, 3106, 3120, 3131
Zero-point energy: 111.9 kcal/mol
Entropy at 298.15 K (vibrations below 60 cm^-1 counted as 60): 392.4 J/(mol K)
Rotational constants (GHz): 1.711, 1.068, 0.776

S[C@@H]1CC[C@H]2CCS[C@H]21, C7H12S2

Harmonic vibrations (cm^-1): 81, 138, 189, 212, 229, 258, 338, 381, 452, 549, 647, 691, 707, 731, 784, 799, 867, 872, 899, 938, 953, 959, 994, 1026, 1063, 1078, 1085, 1142, 1180, 1200, 1202, 1218, 1249, 1278, 1297, 1314, 1316, 1330, 1345, 1358, 1371, 1486, 1491, 1494, 1510, 2701, 3044, 3053, 3055, 3060, 3082, 3093, 3096, 3101, 3107, 3116, 3124
Zero-point energy: 112.0 kcal/mol
Entropy at 298.15 K (vibrations below 60 cm^-1 counted as 60): 386.5 J/(mol K)
Rotational constants (GHz): 2.213, 0.891, 0.784

S[C@@H]1CC[C@H]2CNC[C@H]2C1, C8H15NS

Harmonic vibrations (cm^-1): 67, 138, 162, 190, 240, 257, 298, 329, 340, 414, 480, 572, 601, 644, 737, 807, 816, 839, 869, 906, 933, 937, 956, 982, 1020, 1043, 1058, 1064, 1098, 1129, 1135, 1150, 1193, 1210, 1244, 1247, 1267, 1276, 1300, 1318, 1324, 1343, 1351, 1353, 1378, 1382, 1404, 1412, 1446, 1483, 1495, 1502, 1525, 1535, 2691, 2980, 3012, 3017, 3020, 3030, 3034, 3046, 3052, 3060, 3068, 3079, 3082, 3093, 3580
Zero-point energy: 140.2 kcal/mol
Entropy at 298.15 K (vibrations below 60 cm^-1 counted as 60): 401.4 J/(mol K)
Rotational constants (GHz): 2.597, 0.687, 0.615

S[C@@H]1CCC[C@@H](/N=C/[C@@H]2SCC[C@@H]3CCCC[C@H]32)N1, C15H26N2S2

Harmonic vibrations (cm^-1): 10, 27, 42, 58, 78, 101, 112, 146, 186, 203, 224, 231, 272, 274, 298, 322, 337, 349, 361, 379, 403, 427, 434, 468, 494, 502, 504, 537, 585, 592, 624, 702, 720, 752, 786, 789, 811, 845, 859, 866, 877, 893, 904, 926, 932, 944, 971, 980, 987, 997, 1001, 1034, 1067, 1071, 1076, 1098, 1101, 1116, 1121, 1135, 1140, 1148, 1161, 1166, 1179, 1204, 1224, 1228, 1246, 1254, 1260, 1290, 1293, 1302, 1313, 1316, 1328, 1329, 1348, 1352, 1362, 1367, 1373, 1376, 1379, 1385, 1389, 1389, 1393, 1398, 1408, 1422, 1476, 1478, 1484, 1487, 1490, 1492, 1495, 1502, 1506, 1507, 1704, 2713, 2890, 3001, 3003, 3010, 3017, 3018, 3021, 3023, 3030, 3040, 3042, 3044, 3046, 3051, 3060, 3062, 3075, 3076, 3080, 3080, 3086, 3100, 3111, 3115, 3523
Zero-point energy: 249.6 kcal/mol
Entropy at 298.15 K (vibrations below 60 cm^-1 counted as 60): 583.9 J/(mol K)
Rotational constants (GHz): 0.569, 0.150, 0.132